# Geometry and vibrations of C[S@@](=O)CC(=O)C[C@H](O)c1ccccc1, C11H14O3S (computed, isolated molecules, Å, at the energy minimum)

Vibrational wavenumbers, cm⁻¹: 3, 38, 68, 89, 117, 149, 168, 180, 212, 235, 246, 280, 321, 362, 380, 408, 424, 479, 532, 558, 593, 626, 631, 688, 692, 712, 723, 768, 817, 858, 868, 900, 912, 930, 965, 988, 1002, 1005, 1018, 1024, 1050, 1071, 1095, 1114, 1128, 1172, 1185, 1198, 1200, 1235, 1256, 1292, 1322, 1348, 1353, 1382, 1388, 1442, 1450, 1457, 1476, 1482, 1488, 1533, 1635, 1654, 1762, 3046, 3048, 3066, 3072, 3109, 3138, 3156, 3161, 3165, 3178, 3187, 3196, 3207, 3599
Zero-point energy: 146.5 kcal/mol
Entropy at 298.15 K (vibrations below 60 cm^-1 counted as 60): 508.0 J/(mol K)
Rotational constants (GHz): 1.207, 0.286, 0.257

29
C[S@@](=O)CC(=O)C[C@H](O)c1ccccc1
H -0.26 5.42 0.38
H -1.15 -3.88 -1.19
O -1.17 -1.85 1.74
H 1.60 0.07 -1.01
C -0.17 2.10 1.04
S -1.12 -3.18 1.08
H -1.35 -0.31 -0.35
C 0.61 3.94 -0.90
C 0.88 2.59 -1.07
C -0.44 3.45 1.21
H -2.29 -2.54 -0.85
C 0.59 -3.72 1.10
C -0.48 -0.45 -0.99
O 0.72 -2.33 -1.87
C -0.05 4.37 0.24
C 0.49 1.66 -0.11
H 1.24 -2.92 0.74
C 0.75 0.18 -0.33
H 0.68 -4.61 0.48
C -0.25 -1.93 -1.26
H 0.81 -3.97 2.13
H 1.41 2.25 -1.96
H -0.95 3.78 2.10
O 1.09 -0.51 0.85
H -0.68 0.04 -1.95
C -1.27 -2.91 -0.72
H 0.28 -0.78 1.31
H 0.92 4.65 -1.65
H -0.45 1.39 1.80